# Computed electron affinities of radicals (gas phase, 298.15 K, ±0.5 kcal/mol)

radical: anion; electron affinity (kcal/mol)
- O=C1[CH]CC(Cc2ccccc2)N1: O=C1[CH-]CC(Cc2ccccc2)N1; 35.3
- CCCOC(=O)N[CH]C=O: CCCOC(=O)N[CH-]C=O; 41.2
- O=C1CCC(Cc2ccccc2)[N]1: O=C1CCC(Cc2ccccc2)[N-]1; 63.9
- CCCOC(=O)[N]CC=O: CCCOC(=O)[N-]CC=O; 72.3